Electron affinities of radicals, computed (isolated molecules, 298.15 K, from a machine-learned potential, ±0.5 kcal/mol)

radical: anion, electron affinity (kcal/mol)
- OCC([S])CC(F)(F)F: OCC([S-])CC(F)(F)F, 67.5